Bond dissociation enthalpy by substituent, computed (isolated molecules, 298.15 K, ±1.8 kJ/mol):

| substituent | molecule | product | bond dissociation enthalpy (kJ/mol) |
| --- | --- | --- | --- |
| isopropenyl | C=CC(=C)C | C=[C]C(=C)C + [H] | 431 |
| 4-fluorophenyl | C=Cc1ccc(F)cc1 | C=[C]c1ccc(F)cc1 + [H] | 434 |
| tert-butyl | C=CC(C)(C)C | C=[C]C(C)(C)C + [H] | 451 |
| acetyl | C=CC(C)=O | C=[C]C(C)=O + [H] | 455 |
| methoxymethyl | C=CCOC | C=[C]COC + [H] | 457 |
| hydroxy | C=CO | C=[C]O + [H] | 458 |
| fluoromethyl | C=CCF | C=[C]CF + [H] | 458 |
| H | C=C | [CH]=C + [H] | 462 |